Isomers (computed, isolated molecules, 298.15 K)

C10H18F2N2O2S (±1.1 kJ/mol)

isomer: relative enthalpy (kJ/mol)
- CN(C)COC(=O)[C@H]1CC[C@@](N)(C(F)F)SC1: 0.0
- CN(C)COC(=O)[C@H]1CC[C@](N)(C(F)F)SC1: 2.3

C13H13NOS (±3 kJ/mol)

- CSc1cccc2ccc(NC(C)=O)cc12: 0.0
- O=CC[C@H](Cc1ccncc1)c1cccs1: 124.5
- c1ccc(OCSCc2ccncc2)cc1: 137.0
- C=C[C@H](S/C=C\CO)c1ccc(C#N)cc1: 238.2
- COc1ccc(N2C[C@H]2c2cccs2)cc1: 253.9

C11H15NO (±1 kJ/mol)

- COC[C@H]1C[C@H]1c1ccc(N)cc1: 0.0
- COC[C@H]1C[C@@H]1c1ccc(N)cc1: 0.3

C18H26OS (±1.3 kJ/mol)

- c1ccc(C[C@H]2CCSC2)c(CC[C@@H]2CCCCO2)c1: 0.0
- c1ccc(C[C@H]2CCSC2)c(CC[C@H]2CCCCO2)c1: 2.3

C7H9N9O3 (±1.2 kJ/mol)

- O=C(O)NC/C=C\OC(n1ncnn1)n1ncnn1: 0.0
- O=C(O)NC/C=C/OC(n1ncnn1)n1ncnn1: 4.9

C8H11ClN4O3 (±1.1 kJ/mol)

- N[C@]12CNCC[C@@]1([C@H](Cl)Oc1ncno1)O2: 0.0
- N[C@]12CNCC[C@@]1([C@@H](Cl)Oc1ncno1)O2: 6.8
- N[C@]12CNCC[C@]1([C@@H](Cl)Oc1ncno1)O2: 195.5
- N[C@]12CNCC[C@]1([C@H](Cl)Oc1ncno1)O2: 198.1

C5H10SSi (±0.7 kJ/mol)

- C=CCS/C=C/[SiH3]: 0.0
- C=CCS/C=C\[SiH3]: 5.7

C7H11NO2S (±0.9 kJ/mol)

- C=C[C@H](S)O/C=C\NC(C)=O: 0.0
- C=C[C@H](S)O/C=C/NC(C)=O: 15.7